Heats of reaction, computed (gas phase, 298.15 K, machine-learned potential, ±2 kJ/mol)

reaction	reaction enthalpy (kJ/mol)	ΔG (kJ/mol)
CC(=[N+]=[N-])[Si](C)(C)C + O = CC(O)[Si](C)(C)C + N#N	-202	-197